Geometry, calculated (gas phase, Å, at the energy minimum)

**CO[C@@H]1OC[C@@H](N[C@H]2CCOC[C@@H]3CCC[C@@H]32)C[C@H]1C(=O)O, C16H27NO5**

Rotational constants (GHz): 0.518, 0.136, 0.126

49
CO[C@@H]1OC[C@@H](N[C@H]2CCOC[C@@H]3CCC[C@@H]32)C[C@H]1C(=O)O
H 3.549 -1.159 3.103
H -2.027 -0.868 -1.508
C 1.132 -2.340 2.528
O -2.899 0.611 -0.343
C 1.916 -2.571 -0.479
O -4.031 2.402 -1.158
H 0.537 -0.906 -1.802
H -1.656 5.077 -3.173
C 3.266 -1.902 -0.671
C 0.964 -1.210 1.505
H -5.435 1.320 -2.230
H 2.797 0.229 3.885
H -6.042 2.558 -1.107
H 1.936 -3.015 2.229
C -5.302 1.777 -1.246
C 3.233 -0.086 0.843
C 2.092 -0.191 1.841
C 1.561 -1.590 3.783
C -0.509 1.425 -1.670
H -5.417 1.018 -0.474
H 1.601 -2.965 -1.452
H -1.938 -1.051 0.255
H -1.622 2.939 -0.581
H 1.952 -2.240 4.564
C -1.865 -0.334 -0.560
H 0.710 -1.043 4.197
H 1.653 0.809 1.905
H -0.103 -2.330 0.077
H 3.988 -2.649 -1.004
H 3.201 -1.128 -1.441
O -1.575 4.571 -2.354
O 3.799 -1.347 0.515
C -1.810 3.288 -2.679
H 0.221 -2.927 2.653
H 2.032 -3.435 0.175
C 2.607 -0.623 3.234
C -1.709 2.359 -1.499
H -3.147 0.987 -2.346
N 0.615 -0.553 -0.853
O -2.052 2.934 -3.805
H -0.340 0.827 0.373
H 4.035 0.504 1.293
H 0.022 -0.721 1.774
H -0.575 0.951 -2.655
H 2.902 0.415 -0.068
H 0.425 1.986 -1.637
C -2.985 1.537 -1.405
C -0.498 0.347 -0.596
C 0.792 -1.687 0.061

**N#Cc1ccc2ccc(CO)cc2n1, C11H8N2O**

Rotational constants (GHz): 1.868, 0.367, 0.312

22
N#Cc1ccc2ccc(CO)cc2n1
H -1.769 -2.919 2.223
C -0.193 0.718 -0.125
N -0.517 2.036 -0.189
C 0.113 4.287 -0.443
H 3.187 0.880 -0.533
H -2.249 0.171 0.162
C -1.243 -0.215 0.072
H -3.036 -2.043 0.467
H -2.164 -3.201 -0.538
H 0.547 -3.083 0.101
C 0.469 2.888 -0.372
C 2.160 1.205 -0.437
C 1.140 0.250 -0.243
N -0.119 5.418 -0.509
C 1.390 -1.143 -0.161
O -1.824 -3.443 1.421
H 2.574 3.302 -0.652
C 1.832 2.532 -0.504
C 0.359 -2.021 0.028
C -2.083 -2.561 0.340
H 2.408 -1.498 -0.252
C -0.980 -1.558 0.143

**NC/C(=C\c1ccccc1O)c1c[nH]c(C(=O)Oc2nnno2)n1, C14H12N6O4**

Rotational constants (GHz): 0.520, 0.125, 0.108

36
NC/C(=C\c1ccccc1O)c1c[nH]c(C(=O)Oc2nnno2)n1
C -1.241 0.615 3.668
C -0.861 -0.969 -0.865
H -2.266 0.354 3.437
C 0.420 1.081 -0.188
H -1.996 -3.476 -2.453
C -1.400 -1.609 -4.335
C 0.239 0.039 -4.614
H 2.416 1.457 4.458
H 2.382 1.407 -0.717
N -0.789 -0.558 -2.168
N 1.659 1.571 -4.131
C -0.946 1.236 4.868
H 0.448 1.802 0.628
O 2.154 0.312 2.265
C -1.370 -2.259 -0.821
O -1.969 -2.461 -4.940
N -1.619 -2.608 -2.111
N 1.796 0.627 -0.445
C -1.249 -1.561 -2.887
C 1.084 0.621 3.026
C -0.404 -0.104 0.226
H 0.640 2.027 6.089
N 1.340 -0.580 -4.321
C 1.379 1.238 4.248
C -0.253 0.310 2.718
H -1.354 -1.238 1.690
C 0.382 1.548 5.155
H -1.545 -2.933 -0.004
H -0.040 1.557 -1.056
H 1.805 -0.024 -1.221
H 1.977 0.214 1.304
N 2.192 0.444 -4.008
O -0.904 -0.494 -5.019
C -0.688 -0.400 1.505
H -1.732 1.467 5.571
O 0.312 1.349 -4.554

**C=CCOC/C=C\Cl, C6H9ClO**

Rotational constants (GHz): 2.191, 1.207, 0.853

17
C=CCOC/C=C\Cl
C 0.932 0.662 -0.900
H 1.619 -1.113 -2.001
C 0.712 -0.317 1.241
H -1.363 -0.395 -1.951
C -0.464 -0.942 -2.203
H -2.196 1.347 2.301
C 0.727 -0.548 -1.756
H -0.572 -1.814 -2.832
H 0.201 1.490 2.395
H 1.363 -0.741 2.004
H 0.174 -1.131 0.753
O 1.576 0.343 0.328
H -0.026 1.161 -0.717
C -0.239 0.652 1.870
H 1.597 1.370 -1.393
Cl -2.472 -0.631 1.031
C -1.568 0.608 1.830

**NC(=O)[C@@H](F)CC1CC1, C6H10FNO**

Rotational constants (GHz): 2.337, 1.249, 1.051

19
NC(=O)[C@@H](F)CC1CC1
C -1.201 1.391 0.107
C 0.863 -2.285 0.114
H 0.854 -0.220 -2.133
H -0.642 1.686 -1.916
H -0.989 -1.367 0.932
H 1.825 -0.309 0.231
C 0.084 -1.396 1.043
H -1.452 2.281 1.913
F 0.948 2.018 -0.738
H 0.442 -1.286 2.055
C -0.191 1.258 -1.022
H -0.698 -0.740 -1.478
C 0.213 -0.184 -1.252
O -2.277 0.829 0.025
N -0.817 2.156 1.147
C 0.906 -0.796 -0.065
H 0.305 -2.855 -0.615
H 1.743 -2.777 0.499
H 0.084 2.594 1.152

**N#Cc1ccc(/C=C(\C(=O)O)C2CC2)cc1, C13H11NO2**

Rotational constants (GHz): 1.300, 0.258, 0.234

27
N#Cc1ccc(/C=C(\C(=O)O)C2CC2)cc1
C 0.026 -1.985 1.306
H 3.998 1.344 -1.985
C -0.196 2.087 0.002
C 1.970 2.075 -2.539
N -4.243 -3.774 2.672
C -3.385 -3.159 2.194
H 2.750 0.035 -2.169
H -1.176 2.710 1.461
C -0.255 -0.912 0.454
O -0.777 2.800 -0.775
H 1.738 -0.744 -0.392
H -1.827 0.177 -0.534
O -0.456 2.080 1.323
C 2.049 1.828 -1.055
H 1.100 1.689 -3.047
H -0.772 -3.539 2.555
H 2.340 3.018 -2.909
C 0.914 1.158 -0.373
C -2.618 -1.348 0.733
C -2.323 -2.399 1.604
H -3.648 -1.120 0.501
C -1.590 -0.615 0.163
C -0.994 -2.720 1.887
H 1.056 -2.233 1.524
H 2.506 2.625 -0.481
C 2.953 1.080 -1.990
C 0.863 -0.159 -0.131